## Enthalpies of homolysis, computed (gas phase, 298.15 K, ±0.02 eV)

### Cc1cc2ncnnc2cc1C

bond  radicals formed             enthalpy of homolysis (eV)
C-H   [CH2]c1cc2ncnnc2cc1C + [H]  3.863
C-H   [CH2]c1cc2nncnc2cc1C + [H]  3.871
C-C   [CH3] + Cc1[c]cc2ncnnc2c1   4.513
C-C   Cc1[c]cc2nncnc2c1 + [CH3]   4.517
C-H   Cc1cc2n[c]nnc2cc1C + [H]    4.773
C-H   Cc1[c]c2ncnnc2cc1C + [H]    4.975
C-H   Cc1[c]c2nncnc2cc1C + [H]    4.980

### CSN1CCN(SC)CC1

bond  radicals formed           enthalpy of homolysis (eV)
C-S   [CH3] + CSN1CCN([S])CC1   2.524
N-S   C[S] + CSN1CC[N]CC1       2.716
C-H   CSN1[CH]CN(SC)CC1 + [H]   4.082
C-H   [CH2]SN1CCN(SC)CC1 + [H]  4.085

### Nc1ccc(O)nc1

bond  radicals formed        enthalpy of homolysis (eV)
O-H   Nc1ccc([O])nc1 + [H]   3.824
N-H   [NH]c1ccc(O)nc1 + [H]  3.831
C-N   [NH2] + Oc1cc[c]cn1    4.493
C-H   Nc1[c]nc(O)cc1 + [H]   4.688
C-H   Nc1[c]cc(O)nc1 + [H]   4.897
C-O   Nc1cc[c]nc1 + [OH]     4.941
C-H   Nc1c[c]c(O)nc1 + [H]   4.962

### COC(=O)c1nc(Cl)cs1

bond  radicals formed               enthalpy of homolysis (eV)
C-O   [CH3] + [O]C(=O)c1nc(Cl)cs1   3.907
C-Cl  COC(=O)c1n[c]cs1 + [Cl]       4.196
C-H   [CH2]OC(=O)c1nc(Cl)cs1 + [H]  4.319
C-O   C[O] + O=[C]c1nc(Cl)cs1       4.353
C-C   CO[C]=O + Clc1cs[c]n1         4.527
C-H   COC(=O)c1nc(Cl)[c]s1 + [H]    5.203